Calculated enthalpies of isomers (isolated molecules, 298.15 K, machine-learned potential, ±0.3 kcal/mol)

**C13H26Si**

| isomer | ΔH relative to the lowest isomer listed (kcal/mol) |
| --- | --- |
| C=C[C@@H](C[C@@H](C=C)C(C)C)[Si](C)(C)C | 0.3 |
| C=C[C@H](C[C@@H](C=C)[Si](C)(C)C)C(C)C | 0.0 |

**C16H31N2O4P**

| isomer | ΔH relative to the lowest isomer listed (kcal/mol) |
| --- | --- |
| CO[C@]1(C)[C@H](C)C[C@@H]2N([C@@H](C)CN)CO[C@]21C(=O)OCP(C)C | 16.5 |
| CO[C@]1(C)[C@H](C)C[C@@H]2N([C@@H](C)CN)CO[C@@]21C(=O)OCP(C)C | 1.1 |
| CO[C@]1(C)[C@H](C)C[C@H]2N([C@@H](C)CN)CO[C@]21C(=O)OCP(C)C | 0.3 |
| CO[C@]1(C)[C@H](C)C[C@H]2N([C@H](C)CN)CO[C@]21C(=O)OCP(C)C | 0.0 |